Computed conformers (gas phase, atoms numbered as in the SMILES, hydrogens last, from a machine-learned potential, ±0.4 kJ/mol)

C=CCO/C=C/[SiH3]:

conformer	shape	energy above the lowest (kJ/mol)
1	C1-C2-C3-O4 0°; C2-C3-O4-C5 180°; C3-O4-C5-C6 0°	0.0
2	C1-C2-C3-O4 125°; C2-C3-O4-C5 178°; C3-O4-C5-C6 1°	0.2
3	C1-C2-C3-O4 3°; C2-C3-O4-C5 82°; C3-O4-C5-C6 -5°	2.4
4	C1-C2-C3-O4 137°; C2-C3-O4-C5 -77°; C3-O4-C5-C6 0°	2.8
5	C1-C2-C3-O4 124°; C2-C3-O4-C5 81°; C3-O4-C5-C6 -1°	4.2

C=CCO/C=C\[SiH3]:

conformer	shape	energy above the lowest (kJ/mol)
1	C1-C2-C3-O4 122°; C2-C3-O4-C5 -75°; C3-O4-C5-C6 167°	0.0
2	C1-C2-C3-O4 125°; C2-C3-O4-C5 -70°; C3-O4-C5-C6 -175°	0.1
3	C1-C2-C3-O4 -1°; C2-C3-O4-C5 176°; C3-O4-C5-C6 171°	1.2
4	C1-C2-C3-O4 -125°; C2-C3-O4-C5 -174°; C3-O4-C5-C6 -171°	2.4
5	C1-C2-C3-O4 127°; C2-C3-O4-C5 -180°; C3-O4-C5-C6 -171°	2.7

C=CCO/C=C/c1ccc(C#N)cc1:

conformer	shape	energy above the lowest (kJ/mol)
1	C1-C2-C3-O4 0°; C2-C3-O4-C5 -179°; C3-O4-C5-C6 -1°; C5-C6-C7-C8 161°	0.0
2	C1-C2-C3-O4 1°; C2-C3-O4-C5 83°; C3-O4-C5-C6 -7°; C5-C6-C7-C8 158°	1.4
3	C1-C2-C3-O4 122°; C2-C3-O4-C5 -68°; C3-O4-C5-C6 -168°; C5-C6-C7-C8 -158°	4.3
4	C1-C2-C3-O4 124°; C2-C3-O4-C5 81°; C3-O4-C5-C6 -2°; C5-C6-C7-C8 162°	4.3
5	C1-C2-C3-O4 -2°; C2-C3-O4-C5 172°; C3-O4-C5-C6 163°; C5-C6-C7-C8 160°	7.0

C=CCO/C=C\c1ccc(C#N)cc1:

conformer	shape	energy above the lowest (kJ/mol)
1	C1-C2-C3-O4 3°; C2-C3-O4-C5 80°; C3-O4-C5-C6 -171°; C5-C6-C7-C8 179°	0.0
2	C1-C2-C3-O4 125°; C2-C3-O4-C5 -71°; C3-O4-C5-C6 177°; C5-C6-C7-C8 0°	0.9
3	C1-C2-C3-O4 125°; C2-C3-O4-C5 -70°; C3-O4-C5-C6 -179°; C5-C6-C7-C8 179°	0.9
4	C1-C2-C3-O4 2°; C2-C3-O4-C5 -178°; C3-O4-C5-C6 -179°; C5-C6-C7-C8 -175°	3.3

C=CCO/C=C\c1ccc(C)cc1:

conformer	shape	energy above the lowest (kJ/mol)
1	C1-C2-C3-O4 -2°; C2-C3-O4-C5 -81°; C3-O4-C5-C6 167°; C5-C6-C7-C8 -179°	0.0
2	C1-C2-C3-O4 126°; C2-C3-O4-C5 -70°; C3-O4-C5-C6 178°; C5-C6-C7-C8 180°	1.5
3	C1-C2-C3-O4 125°; C2-C3-O4-C5 -71°; C3-O4-C5-C6 177°; C5-C6-C7-C8 -1°	1.5
4	C1-C2-C3-O4 124°; C2-C3-O4-C5 -72°; C3-O4-C5-C6 170°; C5-C6-C7-C8 3°	1.7
5	C1-C2-C3-O4 1°; C2-C3-O4-C5 -179°; C3-O4-C5-C6 -178°; C5-C6-C7-C8 3°	2.9

C=CCO/C=C\c1ccc(Cl)cc1:

conformer	shape	energy above the lowest (kJ/mol)
1	C1-C2-C3-O4 3°; C2-C3-O4-C5 80°; C3-O4-C5-C6 -168°; C5-C6-C7-C8 -2°	0.0
2	C1-C2-C3-O4 126°; C2-C3-O4-C5 -70°; C3-O4-C5-C6 178°; C5-C6-C7-C8 0°	1.2
3	C1-C2-C3-O4 125°; C2-C3-O4-C5 -72°; C3-O4-C5-C6 172°; C5-C6-C7-C8 2°	1.3
4	C1-C2-C3-O4 -3°; C2-C3-O4-C5 173°; C3-O4-C5-C6 174°; C5-C6-C7-C8 174°	2.9
5	C1-C2-C3-O4 123°; C2-C3-O4-C5 171°; C3-O4-C5-C6 175°; C5-C6-C7-C8 177°	3.2